**Electron affinities of radicals (computed, gas phase, 298.15 K, ±1.9 kJ/mol)**

| radical | anion | electron affinity (kJ/mol) |
| --- | --- | --- |
| [O]Cc1cc(Br)on1 | [O-]Cc1cc(Br)on1 | 244 |
| [O]Cc1cc(C(F)(F)F)on1 | [O-]Cc1cc(C(F)(F)F)on1 | 259 |
| [O]Cc1cc(Cl)no1 | [O-]Cc1cc(Cl)no1 | 261 |
| [O]Cc1cc(F)on1 | [O-]Cc1cc(F)on1 | 241 |
| [O]Cc1cc(S)no1 | [O-]Cc1cc(S)no1 | 250 |
| OCc1cc([S])no1 | OCc1cc([S-])no1 | 276 |
| [O]Cc1cc(S)on1 | [O-]Cc1cc(S)on1 | 235 |
| OCc1cc([S])on1 | OCc1cc([S-])on1 | 292 |
| [O]c1cc(-c2ccccc2)on1 | [O-]c1cc(-c2ccccc2)on1 | 270 |